Conformers of O=C(Nc1cc[nH]c1)[C@@H]1SC[C@H]2CCC[C@@H]21, calculated (isolated molecules, atoms numbered as in the SMILES, hydrogens last, ±0.1 kcal/mol):

conformer,shape,energy above the lowest (kcal/mol)
1,O1-C2-N3-C4 1°; C2-N3-C4-C5 179°; O1-C2-C9-S10 -165°,0.00
2,O1-C2-N3-C4 -3°; C2-N3-C4-C5 -180°; O1-C2-C9-S10 83°,2.72
3,O1-C2-N3-C4 -3°; C2-N3-C4-C5 -179°; O1-C2-C9-S10 78°,2.74